## Conformers, computed (gas phase, atoms numbered as in the SMILES, hydrogens last, machine-learned potential, ±0.1 kcal/mol)

### CO[SiH2]c1cccs1

| conformer | shape | relative energy (kcal/mol) |
| --- | --- | --- |
| 1 | C1-O2-Si3-C4 56°; O2-Si3-C4-C5 -113° | 0.00 |
| 2 | C1-O2-Si3-C4 58°; O2-Si3-C4-C5 71° | 0.27 |
| 3 | C1-O2-Si3-C4 172°; O2-Si3-C4-C5 118° | 1.06 |
| 4 | C1-O2-Si3-C4 -180°; O2-Si3-C4-C5 0° | 1.56 |

### CO[SiH2]c1ccncc1

| conformer | shape | relative energy (kcal/mol) |
| --- | --- | --- |
| 1 | C1-O2-Si3-C4 -60°; O2-Si3-C4-C5 130° | 0.00 |
| 2 | C1-O2-Si3-C4 178°; O2-Si3-C4-C5 -19° | 0.42 |
| 3 | C1-O2-Si3-C4 180°; O2-Si3-C4-C5 91° | 0.87 |

### COc1ccc(CO[SiH2]CC(=O)O)cc1

| conformer | shape | relative energy (kcal/mol) |
| --- | --- | --- |
| 1 | C1-O2-C3-C4 179°; C5-C6-C7-O8 71°; C6-C7-O8-Si9 34°; C7-O8-Si9-C10 53°; O8-Si9-C10-C11 37° | 0.00 |
| 2 | C1-O2-C3-C4 0°; C5-C6-C7-O8 -128°; C6-C7-O8-Si9 104°; C7-O8-Si9-C10 -85°; O8-Si9-C10-C11 50° | 0.35 |
| 3 | C1-O2-C3-C4 179°; C5-C6-C7-O8 108°; C6-C7-O8-Si9 -33°; C7-O8-Si9-C10 -53°; O8-Si9-C10-C11 -50° | 1.10 |
| 4 | C1-O2-C3-C4 1°; C5-C6-C7-O8 67°; C6-C7-O8-Si9 106°; C7-O8-Si9-C10 -53°; O8-Si9-C10-C11 97° | 1.33 |

### COc1ccc(CO[SiH3])cc1

| conformer | shape | relative energy (kcal/mol) |
| --- | --- | --- |
| 1 | C1-O2-C3-C4 -1°; C5-C6-C7-O8 112°; C6-C7-O8-Si9 -55° | 0.00 |
| 2 | C1-O2-C3-C4 0°; C5-C6-C7-O8 -67°; C6-C7-O8-Si9 -52° | 0.16 |
| 3 | C1-O2-C3-C4 180°; C5-C6-C7-O8 -50°; C6-C7-O8-Si9 -180° | 0.92 |
| 4 | C1-O2-C3-C4 -1°; C5-C6-C7-O8 -36°; C6-C7-O8-Si9 180° | 0.95 |

### COc1ccc([SiH2]OCCC(=O)O)cc1

| conformer | shape | relative energy (kcal/mol) |
| --- | --- | --- |
| 1 | C1-O2-C3-C4 1°; C5-C6-Si7-O8 110°; C6-Si7-O8-C9 -62°; Si7-O8-C9-C10 127°; O8-C9-C10-C11 -65° | 0.00 |
| 2 | C1-O2-C3-C4 180°; C5-C6-Si7-O8 57°; C6-Si7-O8-C9 59°; Si7-O8-C9-C10 177°; O8-C9-C10-C11 -68° | 0.97 |
| 3 | C1-O2-C3-C4 -1°; C5-C6-Si7-O8 66°; C6-Si7-O8-C9 59°; Si7-O8-C9-C10 171°; O8-C9-C10-C11 -68° | 1.06 |
| 4 | C1-O2-C3-C4 0°; C5-C6-Si7-O8 70°; C6-Si7-O8-C9 56°; Si7-O8-C9-C10 -102°; O8-C9-C10-C11 -177° | 1.09 |
| 5 | C1-O2-C3-C4 179°; C5-C6-Si7-O8 62°; C6-Si7-O8-C9 58°; Si7-O8-C9-C10 -166°; O8-C9-C10-C11 -179° | 1.12 |